Bond dissociation enthalpy by substituent, calculated (gas phase, 298.15 K, ±2 kJ/mol)

substituent: molecule, product, bond dissociation enthalpy (kJ/mol)
tert-butyl: CC(C)(C)C1CC=CC(=O)C1, CC(C)(C)C1C[C]=CC(=O)C1 + [H], 452.2
propargyl: C#CCC1CC=CC(=O)C1, C#CCC1C[C]=CC(=O)C1 + [H], 453.6
chloromethyl: O=C1C=CCC(CCl)C1, O=C1C=[C]CC(CCl)C1 + [H], 454.5
formyl: O=CC1CC=CC(=O)C1, O=CC1C[C]=CC(=O)C1 + [H], 454.8
allyl: C=CCC1CC=CC(=O)C1, C=CCC1C[C]=CC(=O)C1 + [H], 452.9
2-furyl: O=C1C=CCC(c2ccco2)C1, O=C1C=[C]CC(c2ccco2)C1 + [H], 452.9
phenyl: O=C1C=CCC(c2ccccc2)C1, O=C1C=[C]CC(c2ccccc2)C1 + [H], 452.9
4-nitrophenyl: O=C1C=CCC(c2ccc([N+](=O)[O-])cc2)C1, O=C1C=[C]CC(c2ccc([N+](=O)[O-])cc2)C1 + [H], 454.3

acetyl: CC(=O)C(N)(O)CCC#N, CC(=O)[C](N)CCC#N + [OH], 334.0
H: N#CCCC(N)O, N#CCC[CH]N + [OH], 395.9
hydroxy: N#CCCC(N)(O)O, N#CCC[C](N)O + [OH], 425.8
ethyl: CCC(N)(O)CCC#N, CC[C](N)CCC#N + [OH], 395.3
fluoro: N#CCCC(N)(O)F, N#CCC[C](N)F + [OH], 435.7
nitro: N#CCCC(N)(O)[N+](=O)[O-], N#CCC[C](N)[N+](=O)[O-] + [OH], 353.0
methoxy: COC(N)(O)CCC#N, CO[C](N)CCC#N + [OH], 422.6

acetoxy: CC(=O)OCC(C)CC=O, CC(=O)OC[CH]CC=O + [CH3], 373.4
phenyl: CC(CC=O)Cc1ccccc1, [CH3] + O=CC[CH]Cc1ccccc1, 370.9
mercapto: CC(CS)CC=O, [CH3] + O=CC[CH]CS, 367.5
nitro: CC(CC=O)C[N+](=O)[O-], [CH3] + O=CC[CH]C[N+](=O)[O-], 375.3
carboxy: CC(CC=O)CC(=O)O, [CH3] + O=CC[CH]CC(=O)O, 372.5
methoxy: COCC(C)CC=O, COC[CH]CC=O + [CH3], 374.6
hydroxymethyl: CC(CC=O)CCO, [CH3] + O=CC[CH]CCO, 367.9
acetyl: CC(=O)CC(C)CC=O, CC(=O)C[CH]CC=O + [CH3], 369.1